# Calculated isomers (isolated molecules, 298.15 K)

## C15H18N2 (±3 kJ/mol)

isomer: enthalpy above the lowest of these (kJ/mol)
CC(C)(C)c1nccc(Cc2ccccc2)n1: 0.0
CN(CCCc1ccccc1)c1ccncc1: 68.3

## C17H25NO (±1.2 kJ/mol)

CC(C)(C)[C@@H]1CCC[C@H](C(=O)Nc2ccccc2)C1: 0.0
CC(C)(C)[C@@H]1CCC[C@@H](C(=O)Nc2ccccc2)C1: 3.2

## C7H13Cl (±1.5 kJ/mol)

CC[C@@H]1CC[C@@H](Cl)C1: 0.0
C[C@@H]1CC[C@H](CCl)C1: 3.3
CC[C@@H]1CC[C@H]1CCl: 78.0

## C12H21NOS (±1 kJ/mol)

CS[C@]12CCCC[C@]1(C(N)=O)CCCC2: 0.0
CS[C@]12CCCC[C@@]1(C(N)=O)CCCC2: 0.7

## C14H18N2O2S2 (±1.3 kJ/mol)

CS[C@@H]1CS[C@H](C(=O)[C@@H]2CCc3[nH]ncc32)[C@@H]2OC[C@@H]21: 0.0
CS[C@@H]1CS[C@@H](C(=O)[C@@H]2CCc3[nH]ncc32)[C@@H]2OC[C@H]21: 23.0
CS[C@@H]1CS[C@@H](C(=O)[C@@H]2CCc3[nH]ncc32)[C@H]2OC[C@@H]21: 28.5
CS[C@@H]1CS[C@@H](C(=O)[C@H]2CCc3[nH]ncc32)[C@H]2OC[C@@H]21: 32.0

## C7H11NO (±1.7 kJ/mol)

CC(=O)CC1=C[C@@H](N)C1: 0.0
CC(=O)[C@@H]1C=C(CN)C1: 9.0
CN(C)[C@@H]1C=C(C=O)C1: 71.6
NC[C@@H]1C=C([C@H]2CO2)C1: 127.1
NCC1=C[C@@H]([C@@H]2CO2)C1: 129.4

## C5H11N3 (±1.5 kJ/mol)

C1C[C@@H]2NCN[C@@H]2N1: 0.0
C1C[C@@H]2NNC[C@@H]2N1: 66.4
C/C=C(/NN)[C@@H]1CN1: 189.4

## C17H17N3O (±1.3 kJ/mol)

O=C(c1ccncn1)c1cccc2c1C[C@@H]1CCCN[C@H]21: 0.0
O=C(c1ccncn1)c1cccc2c1C[C@@H]1CCCN[C@@H]21: 8.3